# Calculated enthalpies of homolysis of OCc1ccc(O)cc1 (gas phase, 298.15 K, ±0.02 eV)

bond	radicals formed	enthalpy of homolysis (eV)
C-O	[OH] + [CH2]c1ccc(O)cc1	3.520
C-C	[CH2]O + Oc1cc[c]cc1	4.337
C-O	OCc1cc[c]cc1 + [OH]	4.838
O-H	[O]Cc1ccc(O)cc1 + [H]	4.560
C-H	O[CH]c1ccc(O)cc1 + [H]	3.632
C-H	OCc1[c]cc(O)cc1 + [H]	4.888
C-H	OCc1c[c]c(O)cc1 + [H]	4.961
O-H	[O]c1ccc(CO)cc1 + [H]	3.775